Enthalpies of homolysis (calculated, gas phase, 298.15 K, some bonds left out, ±0.6 kcal/mol)

CP(C)(=O)Cc1ccc(C#N)cc1:

| bond | radicals formed | enthalpy of homolysis (kcal/mol) |
| --- | --- | --- |
| C-C | CP(C)(=O)Cc1cc[c]cc1 + [C]#N | 134.2 |
| C-H | CP(C)(=O)Cc1c[c]c(C#N)cc1 + [H] (hydrogen atom) | 114.4 |
| C-H | CP(C)(=O)Cc1[c]cc(C#N)cc1 + [H] (hydrogen atom) | 113.1 |
| C-C | [CH2]P(C)(C)=O + N#Cc1cc[c]cc1 | 104.9 |
| C-H | [CH2]P(C)(=O)Cc1ccc(C#N)cc1 + [H] (hydrogen atom) | 102.9 |
| C-H | CP(C)(=O)[CH]c1ccc(C#N)cc1 + [H] (hydrogen atom) | 89.0 |
| C-P | [CH3] (methyl radical) + C[P](=O)Cc1ccc(C#N)cc1 | 86.5 |
| C-P | C[P](C)=O + [CH2]c1ccc(C#N)cc1 | 73.5 |

c1csc(-c2cccc3ccccc23)c1 (1-(2-thienyl)naphthalene):

| bond | radicals formed | enthalpy of homolysis (kcal/mol) |
| --- | --- | --- |
| C-C | [c]1cccs1 + [c]1cccc2ccccc12 | 122.4 |
| C-H | [c]1ccc(-c2cccc3ccccc23)s1 + [H] (hydrogen atom) | 117.5 |
| C-H | [c]1csc(-c2cccc3ccccc23)c1 + [H] (hydrogen atom) | 115.3 |
| C-H | [c]1ccsc1-c1cccc2ccccc12 + [H] (hydrogen atom) | 114.9 |
| C-H | [c]1ccc(-c2cccs2)c2ccccc12 + [H] (hydrogen atom) | 113.2 |
| C-H | [c]1cccc2c(-c3cccs3)cccc12 + [H] (hydrogen atom) | 113.0 |
| C-H | [c]1ccc2ccccc2c1-c1cccs1 + [H] (hydrogen atom) | 113.0 |
| C-H | [c]1cc(-c2cccs2)c2ccccc2c1 + [H] (hydrogen atom) | 112.9 |
| C-H | [c]1ccc2c(-c3cccs3)cccc2c1 + [H] (hydrogen atom) | 112.8 |
| C-H | [c]1ccc2cccc(-c3cccs3)c2c1 + [H] (hydrogen atom) | 112.6 |
| C-H | [c]1cccc2cccc(-c3cccs3)c12 + [H] (hydrogen atom) | 111.8 |

C=CC1CCCS1:

| bond | radicals formed | enthalpy of homolysis (kcal/mol) |
| --- | --- | --- |
| C-H | [CH]=CC1CCCS1 + [H] (hydrogen atom) | 111.5 |
| C-H | C=[C]C1CCCS1 + [H] (hydrogen atom) | 108.0 |
| C-H | C=CC1[CH]CCS1 + [H] (hydrogen atom) | 99.0 |
| C-H | C=CC1C[CH]CS1 + [H] (hydrogen atom) | 98.7 |
| C-C | [CH]=C (vinyl radical) + [CH]1CCCS1 | 92.6 |
| C-H | C=CC1CC[CH]S1 + [H] (hydrogen atom) | 91.5 |
| C-H | C=C[C]1CCCS1 + [H] (hydrogen atom) | 78.9 |

CCCSC#Cc1cccc(CC2CCCC(NC(C)=O)CC2)c1:

| bond | radicals formed | enthalpy of homolysis (kcal/mol) |
| --- | --- | --- |
| C-C | [C]#CSCCC + CC(=O)NC1CCCC(Cc2c[c]ccc2)CC1 | 127.2 |
| C-H | CCCSC#Cc1[c]ccc(CC2CCCC(NC(C)=O)CC2)c1 + [H] (hydrogen atom) | 113.9 |
| C-H | CCCSC#Cc1[c]c(CC2CCCC(NC(C)=O)CC2)ccc1 + [H] (hydrogen atom) | 113.5 |
| C-H | CCCSC#Cc1cc[c]c(CC2CCCC(NC(C)=O)CC2)c1 + [H] (hydrogen atom) | 112.6 |
| C-H | CCCSC#Cc1c[c]cc(CC2CCCC(NC(C)=O)CC2)c1 + [H] (hydrogen atom) | 112.5 |
| N-H | CCCSC#Cc1cccc(CC2CCCC([N]C(C)=O)CC2)c1 + [H] (hydrogen atom) | 107.0 |
| C-S | CCC[S] + [C]#Cc1cccc(CC2CCCC(NC(C)=O)CC2)c1 | 106.0 |
| C-C | CCCSC#Cc1c[c]ccc1 + [CH2]C1CCCC(NC(C)=O)CC1 | 103.9 |
| C-H | [CH2]CCSC#Cc1cccc(CC2CCCC(NC(C)=O)CC2)c1 + [H] (hydrogen atom) | 101.5 |
| C-H | [CH2]C(=O)NC1CCCC(Cc2cccc(C#CSCCC)c2)CC1 + [H] (hydrogen atom) | 98.3 |
| C-H | C[CH]CSC#Cc1cccc(CC2CCCC(NC(C)=O)CC2)c1 + [H] (hydrogen atom) | 98.1 |
| C-N | CCCSC#Cc1cccc(CC2CCCC([NH])CC2)c1 + C[C]=O (acetyl radical) | 97.6 |
| C-H | CCCSC#Cc1cccc(CC2[CH]CCC(NC(C)=O)CC2)c1 + [H] (hydrogen atom) | 97.4 |
| C-H | CCCSC#Cc1cccc(CC2C[CH]C(NC(C)=O)CCC2)c1 + [H] (hydrogen atom) | 96.7 |
| C-H | CCCSC#Cc1cccc(CC2CC[CH]C(NC(C)=O)CC2)c1 + [H] (hydrogen atom) | 96.6 |
| C-H | CCCSC#Cc1cccc(CC2[CH]CC(NC(C)=O)CCC2)c1 + [H] (hydrogen atom) | 96.3 |
| C-H | CCCSC#Cc1cccc(CC2C[CH]CC(NC(C)=O)CC2)c1 + [H] (hydrogen atom) | 96.0 |
| C-H | CC[CH]SC#Cc1cccc(CC2CCCC(NC(C)=O)CC2)c1 + [H] (hydrogen atom) | 94.6 |
| C-N | CCCSC#Cc1cccc(CC2CC[CH]CCC2)c1 + CC([NH])=O | 93.7 |
| C-H | CCCSC#Cc1cccc(CC2CCC[C](NC(C)=O)CC2)c1 + [H] (hydrogen atom) | 92.4 |
| C-H | CCCSC#Cc1cccc(C[C]2CCCC(NC(C)=O)CC2)c1 + [H] (hydrogen atom) | 90.6 |
| C-H | CCCSC#Cc1cccc([CH]C2CCCC(NC(C)=O)CC2)c1 + [H] (hydrogen atom) | 89.4 |
| C-C | [CH3] (methyl radical) + [CH2]CSC#Cc1cccc(CC2CCCC(NC(C)=O)CC2)c1 | 89.1 |
| C-C | CCCSC#Cc1cccc(CC2CCCC(N[C]=O)CC2)c1 + [CH3] (methyl radical) | 88.0 |
| C-C | [CH2]C (ethyl radical) + [CH2]SC#Cc1cccc(CC2CCCC(NC(C)=O)CC2)c1 | 84.3 |
| C-C | [CH2]c1cccc(C#CSCCC)c1 + CC(=O)NC1CC[CH]CCC1 | 74.7 |
| C-S | [CH2]CC + CC(=O)NC1CCCC(Cc2cccc(C#C[S])c2)CC1 | 61.4 |

CSc1nc(C)c[nH]1:

| bond | radicals formed | enthalpy of homolysis (kcal/mol) |
| --- | --- | --- |
| C-H | CSc1nc(C)[c][nH]1 + [H] (hydrogen atom) | 120.3 |
| C-C | CSc1n[c]c[nH]1 + [CH3] (methyl radical) | 109.8 |
| C-H | [CH2]Sc1nc(C)c[nH]1 + [H] (hydrogen atom) | 95.4 |
| C-S | C[S] + Cc1c[nH][c]n1 | 91.4 |
| C-H | [CH2]c1c[nH]c(SC)n1 + [H] (hydrogen atom) | 90.2 |
| N-H | CSC1=NC(C)=C[N]1 + [H] (hydrogen atom) | 84.7 |
| C-S | [CH3] (methyl radical) + Cc1c[nH]c([S])n1 | 63.2 |

CN(C)CC(=O)NCc1ccccc1:

| bond | radicals formed | enthalpy of homolysis (kcal/mol) |
| --- | --- | --- |
| C-H | CN(C)CC(=O)NCc1[c]cccc1 + [H] (hydrogen atom) | 113.5 |
| C-H | CN(C)CC(=O)NCc1cc[c]cc1 + [H] (hydrogen atom) | 112.7 |
| C-H | CN(C)CC(=O)NCc1c[c]ccc1 + [H] (hydrogen atom) | 112.5 |
| N-H | CN(C)CC(=O)[N]Cc1ccccc1 + [H] (hydrogen atom) | 110.7 |
| C-N | CN(C)C[C]=O + [NH]Cc1ccccc1 | 99.1 |
| C-C | [CH2]NC(=O)CN(C)C + [c]1ccccc1 (phenyl radical) | 96.2 |
| C-H | [CH2]N(C)CC(=O)NCc1ccccc1 + [H] (hydrogen atom) | 93.7 |
| C-N | CN(C)CC([NH])=O + [CH2]c1ccccc1 (benzyl radical) | 87.9 |
| C-H | CN(C)[CH]C(=O)NCc1ccccc1 + [H] (hydrogen atom) | 87.6 |
| C-C | [CH2]N(C)C + O=[C]NCc1ccccc1 | 82.3 |
| C-H | CN(C)CC(=O)N[CH]c1ccccc1 + [H] (hydrogen atom) | 82.1 |
| C-N | C[N]C + [CH2]C(=O)NCc1ccccc1 | 78.7 |
| C-N | [CH3] (methyl radical) + C[N]CC(=O)NCc1ccccc1 | 78.6 |

CSc1nccnc1S(=O)(=O)C1(SC)CCC(N)S1:

| bond | radicals formed | enthalpy of homolysis (kcal/mol) |
| --- | --- | --- |
| C-H | CSc1nc[c]nc1S(=O)(=O)C1(SC)CCC(N)S1 + [H] (hydrogen atom) | 109.4 |
| C-H | CSc1n[c]cnc1S(=O)(=O)C1(SC)CCC(N)S1 + [H] (hydrogen atom) | 107.3 |
| N-H | CSc1nccnc1S(=O)(=O)C1(SC)CCC([NH])S1 + [H] (hydrogen atom) | 100.3 |
| C-H | CSc1nccnc1S(=O)(=O)C1(SC)C[CH]C(N)S1 + [H] (hydrogen atom) | 99.8 |
| C-H | CSc1nccnc1S(=O)(=O)C1(SC)[CH]CC(N)S1 + [H] (hydrogen atom) | 98.2 |
| C-H | [CH2]SC1(S(=O)(=O)c2nccnc2SC)CCC(N)S1 + [H] (hydrogen atom) | 96.4 |
| C-H | [CH2]Sc1nccnc1S(=O)(=O)C1(SC)CCC(N)S1 + [H] (hydrogen atom) | 95.3 |
| C-H | CSc1nccnc1S(=O)(=O)C1(SC)CC[C](N)S1 + [H] (hydrogen atom) | 91.7 |
| C-S | C[S] + CSC1(S(=O)(=O)c2[c]nccn2)CCC(N)S1 | 84.5 |
| C-N | CSc1nccnc1S(=O)(=O)C1(SC)CC[CH]S1 + [NH2] (amino radical) | 81.9 |
| C-S | [CH3] (methyl radical) + CSC1(S(=O)(=O)c2nccnc2[S])CCC(N)S1 | 74.5 |
| C-S | CSc1nccnc1S(=O)(=O)C1([S])CCC(N)S1 + [CH3] (methyl radical) | 72.0 |
| C-S | CSc1nccnc1[S](=O)=O + CS[C]1CCC(N)S1 | 61.2 |
| C-S | CSc1nccnc1S(=O)(=O)[C]1CCC(N)S1 + C[S] | 61.1 |